Calculated effects of one substituent (isolated molecules, 298.15 K, from a machine-learned potential, ±0.03 eV)

Bond dissociation enthalpy

| substituent | molecule | product | bond dissociation enthalpy (eV) |
| --- | --- | --- | --- |
| vinyl | C=CCC#CCCC | [CH2]C=C + [C]#CCCC | 4.750 |
| cyano | CCCC#CCC#N | [C]#CCCC + [CH2]C#N | 4.949 |
| methoxycarbonyl | CCCC#CCC(=O)OC | [C]#CCCC + [CH2]C(=O)OC | 5.149 |
| nitro | CCCC#CC[N+](=O)[O-] | [C]#CCCC + [CH2][N+](=O)[O-] | 5.235 |
| acetoxy | CCCC#CCOC(C)=O | [C]#CCCC + [CH2]OC(C)=O | 5.242 |
| bromo | CCCC#CCBr | [C]#CCCC + [CH2]Br | 5.290 |
| fluoro | CCCC#CCF | [C]#CCCC + [CH2]F | 5.333 |
| methyl | CCC#CCCC | [CH2]C + [C]#CCCC | 5.360 |
| trifluoromethyl | CCCC#CCC(F)(F)F | [C]#CCCC + [CH2]C(F)(F)F | 5.448 |
| hydroxymethyl | CCCC#CCCO | [C]#CCCC + [CH2]CO | 5.450 |
| benzyl | CCCC#CCCc1ccccc1 | [C]#CCCC + [CH2]Cc1ccccc1 | 5.455 |
| tert-butyl | CCCC#CCC(C)(C)C | [C]#CCCC + [CH2]C(C)(C)C | 5.466 |

| substituent | molecule | product | bond dissociation enthalpy (eV) |
| --- | --- | --- | --- |
| H | CC(=O)NCC(=O)OC(C)=O | [CH2]NC(C)=O + CC(=O)O[C]=O | 3.603 |
| cyclopropyl | CC(=O)NCC(=O)OC(=O)CC1CC1 | [CH2]NC(C)=O + O=[C]OC(=O)CC1CC1 | 3.611 |
| trifluoromethyl | CC(=O)NCC(=O)OC(=O)CC(F)(F)F | [CH2]NC(C)=O + O=[C]OC(=O)CC(F)(F)F | 3.668 |
| oxiranyl | CC(=O)NCC(=O)OC(=O)CC1CO1 | [CH2]NC(C)=O + O=[C]OC(=O)CC1CO1 | 3.700 |
| 4-pyridyl | CC(=O)NCC(=O)OC(=O)Cc1ccncc1 | [CH2]NC(C)=O + O=[C]OC(=O)Cc1ccncc1 | 3.723 |
| 4-chlorophenyl | CC(=O)NCC(=O)OC(=O)Cc1ccc(Cl)cc1 | [CH2]NC(C)=O + O=[C]OC(=O)Cc1ccc(Cl)cc1 | 3.746 |

Deprotonation enthalpy

| substituent | molecule | product | deprotonation enthalpy (eV) |
| --- | --- | --- | --- |
| chloro | O=C(NC(Cl)Cc1ccccc1)c1ccccc1 | O=C([N-]C(Cl)Cc1ccccc1)c1ccccc1 | 14.800 |
| mercapto | O=C(NC(S)Cc1ccccc1)c1ccccc1 | O=C([N-]C(S)Cc1ccccc1)c1ccccc1 | 14.812 |
| fluoro | O=C(NC(F)Cc1ccccc1)c1ccccc1 | O=C([N-]C(F)Cc1ccccc1)c1ccccc1 | 14.882 |
| hydroxy | O=C(NC(O)Cc1ccccc1)c1ccccc1 | O=C([N-]C(O)Cc1ccccc1)c1ccccc1 | 14.890 |
| amino | NC(Cc1ccccc1)NC(=O)c1ccccc1 | NC(Cc1ccccc1)[N-]C(=O)c1ccccc1 | 15.035 |
| methyl | CC(Cc1ccccc1)NC(=O)c1ccccc1 | CC(Cc1ccccc1)[N-]C(=O)c1ccccc1 | 15.131 |
| H | O=C(NCCc1ccccc1)c1ccccc1 | O=C([N-]CCc1ccccc1)c1ccccc1 | 15.201 |